Electron affinities of radicals, calculated (isolated molecules, 298.15 K, machine-learned potential, ±2 kJ/mol)

radical	anion	electron affinity (kJ/mol)
COC(=O)[C]1CCCCC1N	COC(=O)[C-]1CCCCC1N	158
COC(=O)C1CCCCC1[NH]	COC(=O)C1CCCCC1[NH-]	105
COC(=O)[C]1CCCCC1N(C)C	COC(=O)[C-]1CCCCC1N(C)C	157
COC(=O)[C]1CCCCC1OC(C)=O	COC(=O)[C-]1CCCCC1OC(C)=O	190
[CH2]C(=O)OC1CCCCC1C(=O)OC	[CH2-]C(=O)OC1CCCCC1C(=O)OC	180
COC(=O)[C]1CCCCC1S	COC(=O)[C-]1CCCCC1S	174
COC(=O)C1CCCCC1[S]	COC(=O)C1CCCCC1[S-]	223
COC(=O)[C]1CCCCC1S(C)(=O)=O	COC(=O)[C-]1CCCCC1S(C)(=O)=O	218
COC(=O)C1CCCC[C]1S(C)(=O)=O	COC(=O)C1CCCC[C-]1S(C)(=O)=O	189
[CH2]S(=O)(=O)C1CCCCC1C(=O)OC	[CH2-]S(=O)(=O)C1CCCCC1C(=O)OC	230
COC(=O)[C]1CCCCC1SC	COC(=O)[C-]1CCCCC1SC	166
COC(=O)[C]1CCCCC1[N+](=O)[O-]	COC(=O)[C-]1CCCCC1[N+](=O)[O-]	214
COC(=O)[C]1CCCCC1c1ccccc1	COC(=O)[C-]1CCCCC1c1ccccc1	150